## Geometry of CCCNS(=O)(=O)c1cccc(OC(C)=O)c1, C11H15NO4S (calculated, isolated molecules, Å, at the energy minimum)

32
CCCNS(=O)(=O)c1cccc(OC(C)=O)c1 C11H15NO4S
C -3.441 -0.772 1.691
C -2.698 0.518 2.008
C -1.706 0.857 0.912
N -1.005 2.103 1.235
S -0.033 2.782 0.117
O -0.789 2.866 -1.089
O 0.550 3.927 0.734
C 1.256 1.605 -0.157
C 2.451 1.709 0.550
C 3.418 0.726 0.386
C 3.183 -0.360 -0.453
C 1.984 -0.438 -1.141
O 1.797 -1.510 -2.005
C 0.741 -2.337 -1.744
C 0.651 -3.402 -2.791
O 0.008 -2.199 -0.806
C 1.014 0.545 -1.022
H -4.002 -0.676 0.761
H -2.747 -1.604 1.576
H -4.145 -1.024 2.482
H -2.166 0.413 2.957
H -3.397 1.346 2.124
H -1.007 0.025 0.772
H -2.227 1.020 -0.030
H -0.573 2.124 2.150
H 2.613 2.557 1.198
H 4.358 0.799 0.914
H 3.918 -1.141 -0.582
H 1.618 -3.881 -2.921
H -0.100 -4.126 -2.502
H 0.379 -2.944 -3.740
H 0.094 0.491 -1.584

Rotational constants (GHz): 0.491, 0.331, 0.231